Proton affinities, computed (isolated molecules, 298.15 K, ±2 kJ/mol)

**CC(=O)COC(F)(F)F**

| ion formed | atom | proton affinity (kJ/mol) |
| --- | --- | --- |
| CC(=[OH+])COC(F)(F)F | O | 793 |

**CC(=O)CS**

| ion formed | atom | proton affinity (kJ/mol) |
| --- | --- | --- |
| CC(=[OH+])CS | O | 816 |

**CC(=O)CS(C)(=O)=O**

| ion formed | atom | proton affinity (kJ/mol) |
| --- | --- | --- |
| CC(=O)CS(C)(=O)=[OH+] | O | 822 |
| CC(=[OH+])CS(C)(=O)=O | O | 822 |

**CC(=O)C[N+](=O)[O-]**

| ion formed | atom | proton affinity (kJ/mol) |
| --- | --- | --- |
| CC(=[OH+])C[N+](=O)[O-] | O | 790 |

**CC(=O)Cc1ccncc1**

| ion formed | atom | proton affinity (kJ/mol) |
| --- | --- | --- |
| CC(=O)Cc1cc[nH+]cc1 | N | 952 |
| CC(=[OH+])Cc1ccncc1 | O | 828 |

**CC(=O)NCC(=O)CC(=O)O**

| ion formed | atom | proton affinity (kJ/mol) |
| --- | --- | --- |
| CC(=[OH+])NCC(=O)CC(=O)O | O | 910 |
| CC(=O)NCC(=O)CC(O)=[OH+] | O | 886 |